Distorted molecules: calculated positions (Å) and forces (eV/Å, ±0.009); atoms in the order of the SMILES, hydrogens last

**Cn1cccc1**

Energy above the relaxed shape: 3.448 eV

atom  x (Å)   y (Å)   z (Å)   Fx (eV/Å)  Fy (eV/Å)  Fz (eV/Å)
C1    0.826   0.659   1.482   1.131      -1.611     6.519
N2    0.241   0.110   0.408   -6.480     0.052      -3.251
C3    -1.021  0.668   -0.061  4.161      -8.218     -5.859
C4    -1.279  -0.119  -1.290  0.159      2.249      2.397
C5    -0.114  -1.060  -1.437  -11.145    -1.096     -11.005
C6    0.550   -0.888  -0.447  11.692     -0.424     9.854
H7    1.651   0.034   2.025   -1.831     0.021      -0.891
H8    1.467   1.349   1.129   1.551      3.778      -0.380
H9    0.030   0.929   2.349   2.068      -0.140     -2.228
H10   -1.507  1.432   0.269   -2.510     4.429      2.483
H11   -2.204  0.055   -1.934  1.668      -0.526     0.874
H12   -0.330  -1.779  -2.320  1.648      0.998      2.002
H13   1.595   -1.348  -0.188  -2.113     0.487      -0.515

**CCC1=C[C@@H]1CCO**

Energy above the relaxed shape: 5.564 eV

atom  x (Å)   y (Å)   z (Å)   Fx (eV/Å)  Fy (eV/Å)  Fz (eV/Å)
C1    -1.371  0.668   -1.705  -0.029     5.425      -8.484
C2    0.087   0.318   -1.872  -0.255     6.088      1.604
C3    0.702   1.001   -0.658  0.667      -2.787     1.342
C4    1.672   1.415   0.119   -1.215     1.358      -2.154
C5    0.562   0.705   0.901   5.939      -0.510     -6.707
C6    1.081   -0.482  1.439   -15.339    6.318      12.441
C7    -0.214  -1.435  1.774   2.318      1.564      -3.907
O8    -0.754  -1.676  0.394   3.148      1.998      1.562
H9    -1.600  1.949   -1.881  0.951      -3.558     1.176
H10   -1.979  0.304   -1.040  -2.424     -1.977     4.342
H11   -1.906  0.401   -2.712  0.791      0.002      1.483
H12   0.512   0.885   -2.734  -0.411     -1.239     0.187
H13   0.191   -0.680  -1.797  0.889      -3.333     -0.128
H14   2.465   2.109   -0.059  0.681      0.042      0.841
H15   -0.041  1.318   1.302   -4.570     3.600      3.731
H16   1.694   -0.998  1.184   12.995     -9.975     -6.843
H17   1.344   -0.285  2.574   0.082      0.017      -1.736
H18   -0.915  -0.860  2.267   -1.453     1.233      1.150
H19   0.045   -2.265  2.379   0.208      -1.342     -0.058
H20   -1.374  -2.311  0.521   -2.972     -2.929     0.160

**FC[C@@H](F)Cc1ccco1**

Energy above the relaxed shape: 2.679 eV

atom  x (Å)   y (Å)   z (Å)   Fx (eV/Å)  Fy (eV/Å)  Fz (eV/Å)
F1    0.598   -1.518  -2.159  0.541      -1.044     -0.797
C2    1.381   -0.500  -1.666  0.184      0.286      -3.119
C3    0.509   0.632   -1.647  -1.437     4.912      0.938
F4    0.235   1.090   -2.942  0.418      -0.243     0.100
C5    -0.863  0.546   -0.964  1.593      0.163      2.372
C6    -0.728  0.235   0.510   -1.059     -4.371     -0.400
C7    -1.125  -1.042  1.103   5.691      12.009     5.429
C8    -0.575  -0.707  2.557   -0.022     -3.835     1.258
C9    -0.022  0.488   2.592   0.425      1.797      -2.195
O10   -0.075  1.086   1.316   -0.805     -0.532     0.420
H11   2.289   -0.205  -2.304  -1.205     -1.156     0.880
H12   1.556   -0.738  -0.697  1.413      -0.821     2.931
H13   1.036   1.520   -1.083  -0.623     -1.557     -1.094
H14   -1.318  1.502   -0.983  -0.440     1.040      -0.660
H15   -1.543  -0.185  -1.270  -0.700     -1.060     -1.299
H16   -1.396  -1.911  0.873   -2.521     -6.498     -2.569
H17   -0.306  -1.359  3.556   -1.466     1.219      -2.867
H18   0.511   1.143   3.245   0.014      -0.308     0.675